Relaxed molecules, computed positions (nm). Atoms in no particular order

24
C8H14O2
H -0.1039 0.0581 -0.1890
H -0.3471 -0.0223 -0.0197
C 0.0801 0.0826 0.2366
C 0.1628 -0.0927 0.0826
H -0.2495 -0.0169 -0.2512
C 0.1555 0.0501 0.1314
H 0.0234 0.0079 0.2904
H -0.3051 0.1424 -0.0661
O -0.0403 -0.1462 -0.0230
H 0.3419 0.1273 0.0603
C -0.1853 -0.0097 -0.1631
C 0.2355 0.1507 0.0544
H -0.2060 -0.2182 -0.1108
H 0.2088 0.1487 -0.0513
C -0.1278 -0.1473 -0.1375
O 0.1285 -0.0778 -0.1555
H 0.2198 0.2512 0.0930
C -0.2642 0.0440 -0.0445
H -0.2007 0.0524 0.0436
H -0.0726 -0.1840 -0.2238
C 0.0853 -0.1053 -0.0463
H 0.0739 0.1849 0.2712
H 0.2662 -0.1198 0.0614
H 0.1211 -0.1603 0.1567

Bonds of each atom but hydrogen, with their lengths:
C3: C6 0.1334, H7 0.1081, H22 0.1082
C4: C6 0.1511, C21 0.1509, H23 0.1090, H24 0.1086
C6: C3 0.1334, C4 0.1511, C12 0.1498
O9: C15 0.1441, C21 0.1341
C11: H1 0.1091, H5 0.1092, C15 0.1513, C18 0.1522
C12: C6 0.1498, H10 0.1091, H14 0.1090, H17 0.1088
C15: O9 0.1441, C11 0.1513, H13 0.1089, H20 0.1088
O16: C21 0.1206
C18: H2 0.1090, H8 0.1087, C11 0.1522, H19 0.1089
C21: C4 0.1509, O9 0.1341, O16 0.1206

Double bonds: C3=C6, O16=C21

SMILES: C=C(C)CC(=O)OCCC

Atoms in the order of the SMILES: C3, C6, C12, C4, C21, O16, O9, C15, C11, C18


23
C9H11ClOS
H 0.0398 0.1851 -0.2084
C 0.0695 0.1241 -0.1230
C 0.0690 -0.1166 -0.0386
H 0.0266 -0.0835 0.0560
H 0.0676 -0.3030 -0.1546
C 0.0241 -0.2565 -0.0667
C 0.0323 -0.0217 -0.1511
C 0.0072 0.1764 0.0025
H -0.2396 0.2890 0.2285
S -0.1603 0.2168 0.0093
H 0.0013 0.2564 0.3277
O 0.0119 -0.3426 0.0455
H 0.1777 0.1327 -0.1134
H -0.1695 -0.2323 0.0356
C -0.0257 0.2376 0.2250
H -0.0758 -0.0293 -0.1656
H 0.1698 0.1712 0.1431
H 0.0804 -0.0547 -0.2433
C -0.1076 -0.3008 -0.0210
C 0.0653 0.1923 0.1253
Cl 0.2471 -0.1172 -0.0134
C -0.1519 0.2550 0.1762
H -0.1596 -0.3786 -0.0754

Bonds of each atom but hydrogen, with their lengths:
C2: H1 0.1091, C7 0.1531, C8 0.1496, H13 0.1090
C3: H4 0.1088, C6 0.1496, C7 0.1517, Cl21 0.1799
C6: C3 0.1496, H5 0.1085, O12 0.1420, C19 0.1463
C7: C2 0.1531, C3 0.1517, H16 0.1093, H18 0.1091
C8: C2 0.1496, S10 0.1724, C20 0.1368
S10: C8 0.1724, C22 0.1714
O12: C6 0.1420, C19 0.1430
C15: H11 0.1078, C20 0.1424, C22 0.1364
C19: C6 0.1463, O12 0.1430, H14 0.1083, H23 0.1082
C20: C8 0.1368, C15 0.1424, H17 0.1081
Cl21: C3 0.1799
C22: H9 0.1076, S10 0.1714, C15 0.1364

Aromatic bonds: C8:S10, C8:C20, S10:C22, C15:C20, C15:C22

C3 [C@@H]: H4, C7, C6 clockwise seen from Cl21

SMILES: Cl[C@@H](CCc1cccs1)[C@@H]1CO1

Atoms in the order of the SMILES: Cl21, C3, C7, C2, C8, C20, C15, C22, S10, C6, C19, O12


29
C10H11F3O4S
H -0.1765 -0.0718 -0.2328
C -0.0450 -0.0061 -0.1100
H 0.2864 0.0139 0.2174
O -0.3351 0.2626 -0.1320
C -0.1375 0.1081 -0.0661
H -0.1853 0.3365 -0.3599
H -0.1034 -0.2293 0.0350
C -0.1251 0.2918 -0.2811
H -0.2124 0.0698 0.0032
C 0.1558 -0.1549 0.2396
H 0.1005 -0.0202 -0.2352
H -0.0815 0.1874 -0.0168
O 0.0470 0.0519 -0.2005
H 0.0116 -0.3135 0.2379
O -0.1146 -0.1107 -0.1689
C 0.2294 -0.2080 0.3590
S -0.2344 0.1833 -0.1957
H -0.0906 0.3683 -0.2120
C 0.1365 0.0076 0.0640
O -0.2737 0.0787 -0.2869
C -0.0186 -0.1764 0.0755
F 0.1518 -0.2847 0.4360
F 0.2769 -0.1093 0.4359
C 0.0462 -0.2237 0.1890
C 0.0265 -0.0609 0.0124
H 0.1719 0.0969 0.0144
F 0.3346 -0.2827 0.3227
C 0.2013 -0.0392 0.1773
H -0.0427 0.2341 -0.3215

Bonds of each atom but hydrogen, with their lengths:
C2: C5 0.1534, O13 0.1415, O15 0.1388, C25 0.1520
O4: S17 0.1431
C5: C2 0.1534, H9 0.1090, H12 0.1089, S17 0.1784
C8: H6 0.1088, S17 0.1761, H18 0.1087, H29 0.1084
C10: C16 0.1500, C24 0.1389, C28 0.1391
O13: C2 0.1415, H11 0.0963
O15: H1 0.0971, C2 0.1388
C16: C10 0.1500, F22 0.1335, F23 0.1338, F27 0.1340
S17: O4 0.1431, C5 0.1784, C8 0.1761, O20 0.1442
C19: C25 0.1395, H26 0.1081, C28 0.1387
O20: S17 0.1442
C21: H7 0.1078, C24 0.1390, C25 0.1391
F22: C16 0.1335
F23: C16 0.1338
C24: C10 0.1389, H14 0.1079, C21 0.1390
C25: C2 0.1520, C19 0.1395, C21 0.1391
F27: C16 0.1340
C28: H3 0.1080, C10 0.1391, C19 0.1387

Double bonds: O4=S17, S17=O20
Aromatic bonds: C10:C24, C10:C28, C19:C25, C19:C28, C21:C24, C21:C25

SMILES: CS(=O)(=O)CC(O)(O)c1ccc(C(F)(F)F)cc1

Atoms in the order of the SMILES: C8, S17, O4, O20, C5, C2, O13, O15, C25, C21, C24, C10, C16, F22, F23, F27, C28, C19